Electron affinities of radicals (computed, gas phase, 298.15 K, ±0.5 kcal/mol)

| radical | anion | electron affinity (kcal/mol) |
| --- | --- | --- |
| [NH]c1ccc(F)o1 | [NH-]c1ccc(F)o1 | 29.3 |
| [NH]C(=O)C=C=CCS | [NH-]C(=O)C=C=CCS | 74.3 |
| NC(=O)C=C=CC[S] | NC(=O)C=C=CC[S-] | 66.0 |
| c1nc2c(o1)CC[N]C2 | c1nc2c(o1)CC[N-]C2 | 27.0 |
| CO[C]1CCC1=O | CO[C-]1CCC1=O | 30.5 |
| COC1C[CH]C1=O | COC1C[CH-]C1=O | 46.6 |
| CCN1CCOC([NH])C1 | CCN1CCOC([NH-])C1 | 30.4 |